## Conformers (calculated, gas phase, atoms numbered as in the SMILES, hydrogens last, machine-learned potential, ±0.1 kcal/mol)

### COCCC(=O)C[C@H](O)c1ccco1

conformer	shape	ΔE (kcal/mol)
1	C1-O2-C3-C4 180°; O2-C3-C4-C5 -60°; C3-C4-C5-O6 -74°; C4-C5-C7-C8 -173°; C5-C7-C8-O9 -62°; hydrogen bond O9-H···O6 2.09 Å	0.00
2	C1-O2-C3-C4 179°; O2-C3-C4-C5 179°; C3-C4-C5-O6 1°; C4-C5-C7-C8 -173°; C5-C7-C8-O9 -64°; hydrogen bond O9-H···O6 2.11 Å	0.55
3	C1-O2-C3-C4 176°; O2-C3-C4-C5 -64°; C3-C4-C5-O6 -56°; C4-C5-C7-C8 168°; C5-C7-C8-O9 60°; hydrogen bond O9-H···O6 2.04 Å	0.72
4	C1-O2-C3-C4 180°; O2-C3-C4-C5 -62°; C3-C4-C5-O6 -71°; C4-C5-C7-C8 -172°; C5-C7-C8-O9 -163°	1.61
5	C1-O2-C3-C4 -179°; O2-C3-C4-C5 180°; C3-C4-C5-O6 3°; C4-C5-C7-C8 128°; C5-C7-C8-O9 60°; hydrogen bond O9-H···O6 1.95 Å	1.63

### COCCC(=O)C[C@H](O)c1cccs1

conformer	shape	ΔE (kcal/mol)
1	C1-O2-C3-C4 177°; O2-C3-C4-C5 -61°; C3-C4-C5-O6 -70°; C4-C5-C7-C8 -171°; C5-C7-C8-O9 -60°; hydrogen bond O9-H···O6 2.05 Å	0.00
2	C1-O2-C3-C4 -179°; O2-C3-C4-C5 -178°; C3-C4-C5-O6 3°; C4-C5-C7-C8 118°; C5-C7-C8-O9 65°; hydrogen bond O9-H···O6 1.97 Å	0.82
3	C1-O2-C3-C4 -177°; O2-C3-C4-C5 46°; C3-C4-C5-O6 -132°; C4-C5-C7-C8 -139°; C5-C7-C8-O9 -68°; hydrogen bond O9-H···O6 1.98 Å	1.46
4	C1-O2-C3-C4 172°; O2-C3-C4-C5 -61°; C3-C4-C5-O6 -81°; C4-C5-C7-C8 -155°; C5-C7-C8-O9 -167°	1.53
5	C1-O2-C3-C4 -71°; O2-C3-C4-C5 85°; C3-C4-C5-O6 36°; C4-C5-C7-C8 -174°; C5-C7-C8-O9 -60°; hydrogen bond O9-H···O6 2.06 Å	2.04

### COc1ccc([C@H](O)CC(=O)CC(C)=O)cc1

conformer	shape	ΔE (kcal/mol)
1	C1-O2-C3-C4 178°; C5-C6-C7-O8 -172°; C6-C7-O8-H24 -77°; C6-C7-C9-C10 61°; C7-C9-C10-O11 41°; hydrogen bond O8-H···O11 1.99 Å	0.00
2	C1-O2-C3-C4 0°; C5-C6-C7-O8 -172°; C6-C7-O8-H24 -77°; C6-C7-C9-C10 60°; C7-C9-C10-O11 40°; hydrogen bond O8-H···O11 1.99 Å	0.07
3	C1-O2-C3-C4 179°; C5-C6-C7-O8 28°; C6-C7-O8-H24 178°; C6-C7-C9-C10 -179°; C7-C9-C10-O11 -9°; hydrogen bond O8-H···O11 2.07 Å	1.14
4	C1-O2-C3-C4 -1°; C5-C6-C7-O8 24°; C6-C7-O8-H24 174°; C6-C7-C9-C10 180°; C7-C9-C10-O11 -1°; hydrogen bond O8-H···O11 2.11 Å	1.55
5	C1-O2-C3-C4 -1°; C5-C6-C7-O8 -154°; C6-C7-O8-H24 177°; C6-C7-C9-C10 -177°; C7-C9-C10-O11 -12°; hydrogen bond O8-H···O11 2.06 Å	1.56

### COc1ccc([C@H](O)CC(=O)CN)cc1

conformer	shape	ΔE (kcal/mol)
1	C1-O2-C3-C4 -178°; C5-C6-C7-O8 25°; C6-C7-O8-H22 -88°; C6-C7-C9-C10 59°; C7-C9-C10-O11 64°; hydrogen bond O8-H···O11 2.00 Å	0.00
2	C1-O2-C3-C4 -1°; C5-C6-C7-O8 -142°; C6-C7-O8-H22 56°; C6-C7-C9-C10 -58°; C7-C9-C10-O11 -69°	0.58
3	C1-O2-C3-C4 180°; C5-C6-C7-O8 -145°; C6-C7-O8-H22 56°; C6-C7-C9-C10 -58°; C7-C9-C10-O11 -69°	0.69
4	C1-O2-C3-C4 180°; C5-C6-C7-O8 -143°; C6-C7-O8-H22 54°; C6-C7-C9-C10 -64°; C7-C9-C10-O11 -41°	1.11
5	C1-O2-C3-C4 -1°; C5-C6-C7-O8 -145°; C6-C7-O8-H22 54°; C6-C7-C9-C10 -61°; C7-C9-C10-O11 -69°	1.39

### COc1ccc([C@H](O)CC(=O)CO)cc1

conformer	shape	ΔE (kcal/mol)
1	C1-O2-C3-C4 179°; C5-C6-C7-O8 -162°; C6-C7-O8-H22 178°; C6-C7-C9-C10 -176°; C7-C9-C10-O11 -16°; hydrogen bond O8-H···O11 2.07 Å; hydrogen bond O13-H···O11 2.03 Å	0.00
2	C1-O2-C3-C4 -1°; C5-C6-C7-O8 -142°; C6-C7-O8-H22 55°; C6-C7-C9-C10 -60°; C7-C9-C10-O11 -66°; hydrogen bond O13-H···O11 2.03 Å	0.34
3	C1-O2-C3-C4 -180°; C5-C6-C7-O8 -145°; C6-C7-O8-H22 55°; C6-C7-C9-C10 -60°; C7-C9-C10-O11 -65°; hydrogen bond O13-H···O11 2.04 Å	0.62
4	C1-O2-C3-C4 -179°; C5-C6-C7-O8 -139°; C6-C7-O8-H22 54°; C6-C7-C9-C10 -66°; C7-C9-C10-O11 -39°; hydrogen bond O13-H···O11 2.03 Å	0.90

### COc1ccc([C@H](O)CC(C)=O)cc1

conformer	shape	ΔE (kcal/mol)
1	C1-O2-C3-C4 0°; C5-C6-C7-O8 21°; C6-C7-O8-H21 176°; C6-C7-C9-C10 -177°; C7-C9-C10-C11 172°; hydrogen bond O8-H···O12 2.07 Å	0.00
2	C1-O2-C3-C4 1°; C5-C6-C7-O8 28°; C6-C7-O8-H21 176°; C6-C7-C9-C10 -179°; C7-C9-C10-C11 176°; hydrogen bond O8-H···O12 2.07 Å	0.06
3	C1-O2-C3-C4 -180°; C5-C6-C7-O8 -165°; C6-C7-O8-H21 -88°; C6-C7-C9-C10 60°; C7-C9-C10-C11 -117°; hydrogen bond O8-H···O12 1.97 Å	0.62
4	C1-O2-C3-C4 -178°; C5-C6-C7-O8 23°; C6-C7-O8-H21 -88°; C6-C7-C9-C10 61°; C7-C9-C10-C11 -116°; hydrogen bond O8-H···O12 1.98 Å	0.92
5	C1-O2-C3-C4 179°; C5-C6-C7-O8 41°; C6-C7-O8-H21 53°; C6-C7-C9-C10 -69°; C7-C9-C10-C11 156°	1.55